## Reaction enthalpies from bond strengths, calculated (gas phase, 298.15 K, bond dissociation enthalpies in kJ/mol, ±1.9 kJ/mol)

CSCC=CCO + Cl → CSCC=CCl + CO
Broken: C-C in CSCC=CCO 410.0, Cl-H in Cl 431.1
Formed: C-Cl in CSCC=CCl 400.8, C-H in CO 401.6
ΔH = 841.1 - 802.4 = 38.7 kJ/mol